Distorted molecules: calculated positions (Å) and forces (kcal/mol/Å, ±0.2); atoms in the order of the SMILES, hydrogens last

CN(C)c1ccc(N)cc1

Energy above the relaxed shape: 22.2 kcal/mol

atom x y z Fx Fy Fz
C1 0.318 2.092 1.801 -6.9 67.7 -71.8
N2 0.922 1.397 0.629 -4.3 24.3 30.4
C3 2.378 1.233 0.791 -26.8 39.7 -45.1
C4 0.150 0.385 0.056 43.1 -33.1 -26.2
C5 -1.214 0.287 0.185 -12.8 48.6 44.0
C6 -1.947 -0.711 -0.417 12.1 12.6 9.9
C7 -1.374 -1.653 -1.167 61.6 -45.9 -52.6
N8 -2.054 -2.711 -1.785 1.9 -0.3 26.5
C9 0.036 -1.604 -1.351 9.2 -32.9 -17.6
C10 0.806 -0.650 -0.763 -41.0 49.2 32.3
H11 -0.007 1.462 2.556 -3.3 -34.0 40.4
H12 1.093 2.867 2.127 -34.1 -24.6 -4.3
H13 -0.689 2.621 1.456 52.3 -14.6 13.9
H14 2.804 2.126 1.253 -5.8 -4.7 0.5
H15 2.589 0.390 1.337 17.7 -48.0 35.0
H16 2.847 1.147 -0.189 -0.5 -1.1 0.6
H17 -1.743 1.046 0.846 13.9 -28.3 -24.3
H18 -2.946 -0.809 -0.224 -58.6 2.7 10.5
H19 -3.003 -2.526 -1.914 -35.7 4.1 -4.2
H20 -1.685 -3.176 -2.579 16.6 2.0 -8.8
H21 0.572 -2.403 -1.949 -21.2 22.8 14.6
H22 1.839 -0.550 -0.936 22.6 -6.3 -3.7

COC[C@@H]1CC[C@H](C)C1

Energy above the relaxed shape: 100.7 kcal/mol

atom x y z Fx Fy Fz
C1 2.765 1.525 -1.065 87.9 -180.9 55.3
O2 1.729 0.694 -0.564 -40.1 40.1 22.7
C3 1.133 1.365 0.735 8.8 -17.8 -145.7
C4 0.053 0.574 1.095 -123.0 -57.0 32.9
C5 0.295 -0.870 1.261 -42.5 -87.2 40.4
C6 -0.493 -1.839 0.229 66.1 106.1 -37.2
C7 -1.706 -1.024 -0.063 35.8 85.1 -2.9
C8 -2.504 -1.164 -1.352 15.3 -104.6 96.6
C9 -1.049 0.433 -0.019 -89.7 74.1 63.8
H10 2.563 2.480 -1.172 -26.4 104.3 -24.3
H11 3.234 0.899 -1.903 -22.0 37.5 13.1
H12 3.593 1.359 -0.237 -21.2 26.6 -33.1
H13 1.956 1.366 1.253 94.9 2.3 87.7
H14 0.831 2.324 0.479 -9.2 46.4 -13.3
H15 -0.413 0.934 2.067 12.5 -0.6 -27.5
H16 -0.142 -1.260 2.182 -1.5 13.4 13.2
H17 1.284 -1.132 1.385 54.0 -14.4 -7.0
H18 0.132 -1.582 -0.637 3.1 -33.2 -10.5
H19 -0.497 -2.833 0.520 -5.8 -41.6 9.5
H20 -2.267 -1.034 0.807 -43.8 -3.9 34.9
H21 -2.720 -2.262 -1.141 -14.9 21.0 -30.1
H22 -3.395 -0.628 -1.330 -25.6 27.2 -14.4
H23 -1.789 -1.166 -2.083 23.2 14.9 -59.2
H24 -0.594 0.787 -0.900 2.3 0.2 -34.1
H25 -2.019 1.323 0.310 62.0 -58.0 -30.8